# Reaction thermochemistry (computed, isolated molecules, 298.15 K, ±0.019 to 0.04 eV)

reaction	type	ΔH (eV)	ΔG (eV)
C=CC(C)=NO + hydrogen chloride, Cl ⇌ CC(=NO)C(C)Cl	addition of hydrogen chloride to the C=C bond	-0.611	-0.148
C=CC(C)=NO + water, O ⇌ CC(=NO)C(C)O	addition of water to the C=C bond	-0.416	0.066
C=CC(C)=NO + chlorine, ClCl ⇌ C=CC(CCl)=NO + hydrogen chloride, Cl	chlorination of a saturated carbon	-1.085	-1.041
C=CC(C)=NO + hydrogen, [H][H] ⇌ CCC(C)=NO	hydrogenation of the C=C bond	-1.215	-0.845
C=CC(C)=NO + hydrogen chloride, Cl ⇌ CC(CCCl)=NO	addition of hydrogen chloride to the C=C bond	-0.536	-0.058
C=CC(C)=NO + methane, C ⇌ propene, C=CC + CC=NO	exchange of groups with methane	0.388	0.310
C=CC(C)=NO + methane, C ⇌ ethylene, C=C + CC(C)=NO	exchange of groups with methane	0.289	0.245
C=CC(C)=NO + hydrogen bromide, Br ⇌ CC(CCBr)=NO	addition of hydrogen bromide to the C=C bond	-0.633	-0.186
C=CC(Cc1ccc(C#N)cc1)=NO + bromine, BrBr ⇌ N#Cc1ccc(CC(=NO)C(Br)CBr)cc1	addition of bromine to the C=C bond	-1.102	-0.590
C=CC(Cc1ccc(C#N)cc1)=NO + nitric acid, O[N+](=O)[O-] ⇌ C=CC(Cc1ccc(C#N)cc1[N+](=O)[O-])=NO + water, O	nitration of the aromatic ring with nitric acid	-1.101	-1.027
C=CC(Cc1ccc(C#N)cc1)=NO + hydrogen, [H][H] ⇌ C=CC(Cc1ccc(C#N)cc1)NO	hydrogenation of the C=N bond	-0.424	-0.051
C=CC(Cc1ccc(C#N)cc1)=NO + water, O ⇌ CC(O)C(Cc1ccc(C#N)cc1)=NO	addition of water to the C=C bond	-0.389	0.087
C=CC(Cc1ccc(C#N)cc1)=NO + nitric acid, O[N+](=O)[O-] ⇌ C=CC(Cc1ccc(C#N)c([N+](=O)[O-])c1)=NO + water, O	nitration of the aromatic ring with nitric acid	-1.025	-0.951
C=CC(Cc1ccc(C#N)cc1)=NO + hydrogen bromide, Br ⇌ N#Cc1ccc(CC(CCBr)=NO)cc1	addition of hydrogen bromide to the C=C bond	-0.650	-0.179
C=CC(Cc1ccc(C#N)cc1)=NO + methane, C ⇌ hydrogen cyanide, C#N + C=CC(Cc1ccc(C)cc1)=NO	exchange of groups with methane	0.407	0.357
C=CC(Cc1ccc(C#N)cc1)=NO + hydrogen, [H][H] ⇌ CCC(Cc1ccc(C#N)cc1)=NO	hydrogenation of the C=C bond	-1.225	-0.861
C=CCC(=NO)C(F)(F)F + water, O ⇌ CC(O)CC(=NO)C(F)(F)F	addition of water to the C=C bond	-0.531	-0.027
C=CCC(=NO)C(F)(F)F + hydrogen chloride, Cl ⇌ CC(Cl)CC(=NO)C(F)(F)F	addition of hydrogen chloride to the C=C bond	-0.746	-0.255
C=CCC(=NO)C(F)(F)F + hydrogen bromide, Br ⇌ CC(Br)CC(=NO)C(F)(F)F	addition of hydrogen bromide to the C=C bond	-0.822	-0.327
C=CCC(=NO)C(F)(F)F + chlorine, ClCl ⇌ C=CC(Cl)C(=NO)C(F)(F)F + hydrogen chloride, Cl	chlorination of a saturated carbon	-1.031	-0.995
C=CCC(=NO)C(F)(F)F + hydrogen bromide, Br ⇌ ON=C(CCCBr)C(F)(F)F	addition of hydrogen bromide to the C=C bond	-0.741	-0.241
C=CCC(=NO)C(F)(F)F + hydrogen, [H][H] ⇌ CCCC(=NO)C(F)(F)F	hydrogenation of the C=C bond	-1.355	-0.979
C=CCC(=NO)C(F)(F)F + hydrogen, [H][H] ⇌ C=CCC(NO)C(F)(F)F	hydrogenation of the C=N bond	-0.751	-0.365
C=CCC(=NO)C(F)(F)F + 1,3-butadiene, C=CC=C ⇌ ON=C(CC1CC=CCC1)C(F)(F)F	Diels-Alder reaction with 1,3-butadiene	-1.745	-1.081
C=CCC(=NO)C1CO1 + hydrogen bromide, Br ⇌ CC(Br)CC(=NO)C1CO1	addition of hydrogen bromide to the C=C bond	-0.863	-0.379
C=CCC(=NO)C1CO1 + hydrogen chloride, Cl ⇌ CC(Cl)CC(=NO)C1CO1	addition of hydrogen chloride to the C=C bond	-0.788	-0.310
C=CCC(=NO)C1CO1 + water, O ⇌ OCCCC(=NO)C1CO1	addition of water to the C=C bond	-0.470	0.064
C=CCC(=NO)C1CO1 + water, O ⇌ CC(O)CC(=NO)C1CO1	addition of water to the C=C bond	-0.593	-0.065
C=CCC(=NO)C1CO1 + hydrogen chloride, Cl ⇌ ON=C(CCCCl)C1CO1	addition of hydrogen chloride to the C=C bond	-0.674	-0.203
C=CCC(=NO)C1CO1 + water, O ⇌ C=CCC(=NO)C(O)CO	opening of the epoxide with water	-1.029	-0.553
C=CCC(=NO)C1CO1 + hydrogen bromide, Br ⇌ ON=C(CCCBr)C1CO1	addition of hydrogen bromide to the C=C bond	-0.722	-0.232
C=CCC(=NO)C1CO1 + 1,3-butadiene, C=CC=C ⇌ ON=C(CC1CC=CCC1)C1CO1	Diels-Alder reaction with 1,3-butadiene	-1.766	-1.114